## Calculated conformers (gas phase, atoms numbered as in the SMILES, hydrogens last, from a machine-learned potential, ±0.1 kcal/mol)

### CC(=O)C(O)(O)CCO

| conformer | shape | ΔE (kcal/mol) |
| --- | --- | --- |
| 1 | C1-C2-C4-O5 62°; C2-C4-O5-H13 85°; C2-C4-O6-H14 -5°; C2-C4-C7-C8 -64°; C4-C7-C8-O9 67°; hydrogen bond O6-H···O3 1.91 Å | 0.00 |
| 2 | C1-C2-C4-O5 179°; C2-C4-O5-H13 2°; C2-C4-O6-H14 -86°; C2-C4-C7-C8 170°; C4-C7-C8-O9 -76°; hydrogen bond O5-H···O3 1.91 Å; hydrogen bond O9-H···O5 2.05 Å | 0.41 |
| 3 | C1-C2-C4-O5 -66°; C2-C4-O5-H13 -168°; C2-C4-O6-H14 20°; C2-C4-C7-C8 64°; C4-C7-C8-O9 75°; hydrogen bond O6-H···O3 1.99 Å; hydrogen bond O9-H···O6 2.04 Å | 0.61 |
| 4 | C1-C2-C4-O5 -73°; C2-C4-O5-H13 80°; C2-C4-O6-H14 158°; C2-C4-C7-C8 176°; C4-C7-C8-O9 63°; hydrogen bond O6-H···O9 1.86 Å | 1.23 |
| 5 | C1-C2-C4-O5 178°; C2-C4-O5-H13 5°; C2-C4-O6-H14 -89°; C2-C4-C7-C8 60°; C4-C7-C8-O9 -175°; hydrogen bond O5-H···O3 1.94 Å | 2.62 |

### CC(C)[C@]1(S)C[C@@]1(O)NO

| conformer | shape | ΔE (kcal/mol) |
| --- | --- | --- |
| 1 | C1-C2-C4-S5 64°; C2-C4-S5-H18 179°; C6-C7-O8-H21 -161°; C6-C7-N9-O10 158°; C7-N9-O10-H23 -98° | 0.00 |
| 2 | C1-C2-C4-S5 64°; C2-C4-S5-H18 -67°; C6-C7-O8-H21 -161°; C6-C7-N9-O10 161°; C7-N9-O10-H23 -116° | 0.33 |
| 3 | C1-C2-C4-S5 65°; C2-C4-S5-H18 -86°; C6-C7-O8-H21 -161°; C6-C7-N9-O10 151°; C7-N9-O10-H23 132° | 1.21 |
| 4 | C1-C2-C4-S5 60°; C2-C4-S5-H18 166°; C6-C7-O8-H21 85°; C6-C7-N9-O10 -90°; C7-N9-O10-H23 119° | 1.69 |
| 5 | C1-C2-C4-S5 -78°; C2-C4-S5-H18 173°; C6-C7-O8-H21 -164°; C6-C7-N9-O10 160°; C7-N9-O10-H23 -99° | 2.51 |

### C=C(CC)CO/C=C/CC#N

| conformer | shape | ΔE (kcal/mol) |
| --- | --- | --- |
| 1 | C1-C2-C3-C4 0°; C1-C2-C5-O6 -121°; C2-C5-O6-C7 -178°; C5-O6-C7-C8 -1°; C7-C8-C9-C10 -119° | 0.00 |
| 2 | C1-C2-C3-C4 122°; C1-C2-C5-O6 130°; C2-C5-O6-C7 179°; C5-O6-C7-C8 -1°; C7-C8-C9-C10 -121° | 0.10 |
| 3 | C1-C2-C3-C4 0°; C1-C2-C5-O6 0°; C2-C5-O6-C7 -180°; C5-O6-C7-C8 0°; C7-C8-C9-C10 0° | 0.31 |
| 4 | C1-C2-C3-C4 0°; C1-C2-C5-O6 1°; C2-C5-O6-C7 179°; C5-O6-C7-C8 2°; C7-C8-C9-C10 121° | 0.37 |

### C=C(CC)CO/C=C\CC#N

| conformer | shape | ΔE (kcal/mol) |
| --- | --- | --- |
| 1 | C1-C2-C3-C4 0°; C1-C2-C5-O6 127°; C2-C5-O6-C7 -66°; C5-O6-C7-C8 159°; C7-C8-C9-C10 -120° | 0.00 |
| 2 | C1-C2-C3-C4 -124°; C1-C2-C5-O6 -133°; C2-C5-O6-C7 66°; C5-O6-C7-C8 -163°; C7-C8-C9-C10 122° | 0.10 |
| 3 | C1-C2-C3-C4 0°; C1-C2-C5-O6 -125°; C2-C5-O6-C7 66°; C5-O6-C7-C8 179°; C7-C8-C9-C10 -124° | 0.37 |
| 4 | C1-C2-C3-C4 -123°; C1-C2-C5-O6 -133°; C2-C5-O6-C7 67°; C5-O6-C7-C8 178°; C7-C8-C9-C10 -122° | 0.47 |
| 5 | C1-C2-C3-C4 -1°; C1-C2-C5-O6 121°; C2-C5-O6-C7 171°; C5-O6-C7-C8 163°; C7-C8-C9-C10 -130° | 1.17 |

### CP(C)/C=C/CS

| conformer | shape | ΔE (kcal/mol) |
| --- | --- | --- |
| 1 | C1-P2-C4-C5 130°; C4-C5-C6-S7 -118°; C5-C6-S7-H18 58° | 0.00 |
| 2 | C1-P2-C4-C5 132°; C4-C5-C6-S7 2°; C5-C6-S7-H18 67° | 0.91 |
| 3 | C1-P2-C4-C5 128°; C4-C5-C6-S7 113°; C5-C6-S7-H18 63° | 0.96 |

### CP(C)/C=C\CS

| conformer | shape | ΔE (kcal/mol) |
| --- | --- | --- |
| 1 | C1-P2-C4-C5 92°; C4-C5-C6-S7 -112°; C5-C6-S7-H18 53° | 0.00 |
| 2 | C1-P2-C4-C5 118°; C4-C5-C6-S7 -108°; C5-C6-S7-H18 -62° | 0.17 |
| 3 | C1-P2-C4-C5 100°; C4-C5-C6-S7 -95°; C5-C6-S7-H18 -55° | 0.25 |
| 4 | C1-P2-C4-C5 -57°; C4-C5-C6-S7 -114°; C5-C6-S7-H18 57° | 4.00 |
| 5 | C1-P2-C4-C5 -58°; C4-C5-C6-S7 -109°; C5-C6-S7-H18 -61° | 5.18 |